# Calculated proton affinities (isolated molecules, 298.15 K, machine-learned potential, ±0.4 kcal/mol)

## COCCOC=O

ion formed: atom, proton affinity (kcal/mol)
C[OH+]CCOC=O: O, 206.2

## COCOC=O

COCOC=[OH+]: O, 193.1
C[OH+]COC=O: O, 188.5

## CP(C)COC=O

C[PH+](C)COC=O: P, 222.4
CP(C)COC=[OH+]: O, 196.7
CP(C)C[OH+]C=O: O, 174.0

## CS(=O)(=O)COC=O

CS(=O)(=[OH+])COC=O: O, 192.8
CS(=O)(=O)COC=[OH+]: O, 190.0